# Isomers (calculated, isolated molecules, 298.15 K)

## C10H18OSSi (±1 kJ/mol)

{"isomer": "C=C[C@@H](S/C=C/[Si](C)(C)C)C(C)=O", "delta_h_relative_to_the_lowest_isomer_listed_kj_per_mol": 0}
{"isomer": "C=C[C@@H](S/C=C\\[Si](C)(C)C)C(C)=O", "delta_h_relative_to_the_lowest_isomer_listed_kj_per_mol": 5}

## C8H15NOSi (±0.9 kJ/mol)

{"isomer": "C#CC/C(C[Si](C)(C)C)=N/O", "delta_h_relative_to_the_lowest_isomer_listed_kj_per_mol": 0}
{"isomer": "C#CC/C(C[Si](C)(C)C)=N\\O", "delta_h_relative_to_the_lowest_isomer_listed_kj_per_mol": 6}

## C10H13NOS (±1 kJ/mol)

{"isomer": "Cc1ccc(N2C[C@@H]2[S@@](C)=O)cc1", "delta_h_relative_to_the_lowest_isomer_listed_kj_per_mol": 0}
{"isomer": "Cc1ccc(N2C[C@@H]2[S@](C)=O)cc1", "delta_h_relative_to_the_lowest_isomer_listed_kj_per_mol": 1}

## C10H8F4O2 (±3 kJ/mol)

{"isomer": "O=C(O)[C@@H](F)Cc1ccc(C(F)(F)F)cc1", "delta_h_relative_to_the_lowest_isomer_listed_kj_per_mol": 0}
{"isomer": "O=C(Cc1ccc(C(F)(F)F)cc1)OCF", "delta_h_relative_to_the_lowest_isomer_listed_kj_per_mol": 26}
{"isomer": "Fc1ccc(/C=C\\OCOC(F)(F)F)cc1", "delta_h_relative_to_the_lowest_isomer_listed_kj_per_mol": 144}

## C13H11FO (±3 kJ/mol)

{"isomer": "F[C@@H](Oc1ccccc1)c1ccccc1", "delta_h_relative_to_the_lowest_isomer_listed_kj_per_mol": 0}
{"isomer": "COc1cccc(-c2ccc(F)cc2)c1", "delta_h_relative_to_the_lowest_isomer_listed_kj_per_mol": 12}
{"isomer": "COc1ccc(-c2ccc(F)cc2)cc1", "delta_h_relative_to_the_lowest_isomer_listed_kj_per_mol": 13}
{"isomer": "Fc1cccc(OCc2ccccc2)c1", "delta_h_relative_to_the_lowest_isomer_listed_kj_per_mol": 22}
{"isomer": "Fc1ccc(/C=C/Cc2ccco2)cc1", "delta_h_relative_to_the_lowest_isomer_listed_kj_per_mol": 91}
{"isomer": "CC#C[C@@H](C=O)/C=C/c1ccc(F)cc1", "delta_h_relative_to_the_lowest_isomer_listed_kj_per_mol": 219}

## C12H15NO (±3 kJ/mol)

{"isomer": "O=C(Nc1ccccc1)C1CCCC1", "delta_h_relative_to_the_lowest_isomer_listed_kj_per_mol": 0}
{"isomer": "CC(C)(C)[C@@H](O)c1ccc(C#N)cc1", "delta_h_relative_to_the_lowest_isomer_listed_kj_per_mol": 50}
{"isomer": "O=C(C[C@@H]1CCNC1)c1ccccc1", "delta_h_relative_to_the_lowest_isomer_listed_kj_per_mol": 76}